Acidities, calculated (gas phase, 298.15 K, from a machine-learned potential, ±0.5 kcal/mol)

CCC1CC(Br)C(=O)O1:

ion formed            atom  deprotonation enthalpy (kcal/mol)
CCC1C[C-](Br)C(=O)O1  C     358.9

C=Cc1cccc(CC(N)=O)c1:

ion formed                atom  deprotonation enthalpy (kcal/mol)
C=Cc1cccc([CH-]C(N)=O)c1  C     354.9
C=Cc1cccc(CC([NH-])=O)c1  N     356.4

CC(=O)OCNS(=O)(=O)c1cccc(CN)c1:

ion formed                           atom  deprotonation enthalpy (kcal/mol)
CC(=O)OC[N-]S(=O)(=O)c1cccc(CN)c1    N     336.6
[CH2-]C(=O)OCNS(=O)(=O)c1cccc(CN)c1  C     351.8
CC(=O)OCNS(=O)(=O)c1cccc(C[NH-])c1   N     380.3

C#CCCc1cccc(N)c1:

ion formed            atom  deprotonation enthalpy (kcal/mol)
C#CCCc1cccc([NH-])c1  N     364.1
[C-]#CCCc1cccc(N)c1   C     376.1

NCCN(C=O)CC=O:

ion formed         atom  deprotonation enthalpy (kcal/mol)
NCCN(C=O)[CH-]C=O  C     347.3
[NH-]CCN(C=O)CC=O  N     379.6